Bonds broken and formed (calculated, isolated molecules, 298.15 K, bond dissociation enthalpies in kcal/mol, ±0.5 kcal/mol)

OCc1ccc(Br)nn1 + O (water) -> OO (hydrogen peroxide) + Cc1ccc(Br)nn1
Broken: O-C in OCc1ccc(Br)nn1 84.4, O-H in O (water) 118.6
Formed: O-O in OO (hydrogen peroxide) 50.1, C-H in Cc1ccc(Br)nn1 91.9
ΔH = 203.0 - 142.0 = 61.0 kcal/mol